Bonds broken and formed (computed, isolated molecules, 298.15 K, bond dissociation enthalpies in kJ/mol, ±2 kJ/mol)

O=CC1CCCCN1 + CCl -> C + O=CC1CCCC(Cl)N1
Broken: H-C in O=CC1CCCCN1 387, C-Cl in CCl 350
Formed: H-C in C 438, C-Cl in O=CC1CCCC(Cl)N1 355
ΔH = 737 - 793 = -56 kJ/mol

CCN(C)c1nnsn1 + CCl -> C + CCN(CCl)c1nnsn1
Broken: H-C in CCN(C)c1nnsn1 384, C-Cl in CCl 350
Formed: H-C in C 438, C-Cl in CCN(CCl)c1nnsn1 323
ΔH = 734 - 761 = -27 kJ/mol